## Computed conformers of C/C(=C/CC(=O)O)C(N)=O (isolated molecules, atoms numbered as in the SMILES, hydrogens last, machine-learned potential, ±0.4 kJ/mol)

conformer  shape                                                                                                                        energy above the lowest (kJ/mol)
1          C2-C3-C4-C5 96°; C3-C4-C5-O6 103°; C4-C5-O7-H17 0°; C1-C2-C8-N9 -27°; C2-C8-N9-H18 -179°; hydrogen bond O7-H···O10 1.73 Å    0.0
2          C2-C3-C4-C5 99°; C3-C4-C5-O6 -70°; C4-C5-O7-H17 -179°; C1-C2-C8-N9 137°; C2-C8-N9-H18 -175°; hydrogen bond N9-H···O6 2.01 Å  2.5
3          C2-C3-C4-C5 -180°; C3-C4-C5-O6 1°; C4-C5-O7-H17 -180°; C1-C2-C8-N9 1°; C2-C8-N9-H18 -179°                                    9.4
4          C2-C3-C4-C5 -64°; C3-C4-C5-O6 -17°; C4-C5-O7-H17 179°; C1-C2-C8-N9 -3°; C2-C8-N9-H18 -173°                                   13.4